## Calculated proton affinities (isolated molecules, 298.15 K, machine-learned potential, ±0.5 kcal/mol)

### CN(C)C(=O)Cc1ccncc1

| ion formed | atom | proton affinity (kcal/mol) |
| --- | --- | --- |
| CN(C)C(=O)Cc1cc[nH+]cc1 | N | 230.1 |
| CN(C)C(=[OH+])Cc1ccncc1 | O | 218.6 |

### CS(=O)(=O)Oc1ccc(CO)o1

| ion formed | atom | proton affinity (kcal/mol) |
| --- | --- | --- |
| CS(=O)(=O)Oc1ccc(C[OH2+])o1 | O | 192.6 |
| CS(=O)(=[OH+])Oc1ccc(CO)o1 | O | 186.9 |
| CS(=O)(=O)[OH+]c1ccc(CO)o1 | O | 172.8 |

### CC(=O)NCOCS(C)(=O)=O

| ion formed | atom | proton affinity (kcal/mol) |
| --- | --- | --- |
| CC(=[OH+])NCOCS(C)(=O)=O | O | 216.6 |

### CC(C)(C)c1c(O)cccc1C(N)=O

| ion formed | atom | proton affinity (kcal/mol) |
| --- | --- | --- |
| CC(C)(C)c1c(O)cccc1C(N)=[OH+] | O | 216.8 |
| CC(C)(C)c1c([OH2+])cccc1C(N)=O | O | 185.3 |

### CC(=O)Oc1cccc2ccc(N)cc12

| ion formed | atom | proton affinity (kcal/mol) |
| --- | --- | --- |
| CC(=O)Oc1cccc2ccc([NH3+])cc12 | N | 212.5 |
| CC(=O)[OH+]c1cccc2ccc(N)cc12 | O | 188.3 |

### Fc1cc(C(F)F)no1

| ion formed | atom | proton affinity (kcal/mol) |
| --- | --- | --- |
| Fc1cc(C(F)F)[nH+]o1 | N | 190.1 |

### C=C(C)CSC(=O)CS(C)=O

| ion formed | atom | proton affinity (kcal/mol) |
| --- | --- | --- |
| C=C(C)CSC(=O)CS(C)=[OH+] | O | 214.9 |
| C=C(C)CSC(=[OH+])CS(C)=O | O | 211.6 |
| C=C(C)C[SH+]C(=O)CS(C)=O | S | 193.5 |

### c1cc(-c2cnn[nH]2)ccn1

| ion formed | atom | proton affinity (kcal/mol) |
| --- | --- | --- |
| c1cc(-c2cnn[nH]2)cc[nH+]1 | N | 218.7 |
| c1cc(-c2c[nH+]n[nH]2)ccn1 | N | 214.7 |
| c1cc(-c2cn[nH+][nH]2)ccn1 | N | 203.3 |

### CC(=O)N1CCCC1=O

| ion formed | atom | proton affinity (kcal/mol) |
| --- | --- | --- |
| CC(=[OH+])N1CCCC1=O | O | 212.3 |
| CC(=O)N1CCCC1=[OH+] | O | 211.6 |

### CC(C)(C)C1CCCCC1NCc1ccccc1

| ion formed | atom | proton affinity (kcal/mol) |
| --- | --- | --- |
| CC(C)(C)C1CCCCC1[NH2+]Cc1ccccc1 | N | 236.5 |

### CC(=O)Nc1cccc(OC(C)=O)c1O

| ion formed | atom | proton affinity (kcal/mol) |
| --- | --- | --- |
| CC(=O)Oc1cccc(NC(C)=[OH+])c1O | O | 219.9 |
| CC(=O)Nc1cccc(OC(C)=[OH+])c1O | O | 207.3 |
| CC(=O)Nc1cccc([OH+]C(C)=O)c1O | O | 192.9 |